Bonds broken and formed (calculated, isolated molecules, 298.15 K, bond dissociation enthalpies in kJ/mol, ±2 kJ/mol):

O=C(OCBr)C(O)c1ccccc1 + methane (C) -> CC(=O)OCBr + benzyl alcohol (OCc1ccccc1)
Broken: C-C in O=C(OCBr)C(O)c1ccccc1 329, C-H in methane (C) 438
Formed: C-C in CC(=O)OCBr 392, C-H in benzyl alcohol (OCc1ccccc1) 349
ΔH = 767 - 741 = 26 kJ/mol